# Interaction energies of C=C(C)Br and C#N, Br···C, computed (isolated molecules, molecules kept rigid in the shapes that they have in contact, zero with the same shapes far apart, ±0.004 eV)

distance (Å),energy (eV)
3.27,-0.078
3.47,-0.131
3.67,-0.143
3.87,-0.136
4.07,-0.122
4.37,-0.098
4.67,-0.076
5.17,-0.050
5.67,-0.033
6.67,-0.016
7.67,-0.009
9.67,-0.003